Reaction energies (calculated, isolated molecules, 298.15 K, ±0.5 to 1.2 kcal/mol):

| reaction | type | heat of reaction (kcal/mol) | ΔG (kcal/mol) | log10 K |
| --- | --- | --- | --- | --- |
| O=S(=O)(Nc1cccc2ccccc12)c1cccnc1 + ClCl (chlorine) → O=S(=O)(Nc1cccc2ccc(Cl)cc12)c1cccnc1 + Cl (hydrogen chloride) | chlorination of the aromatic ring | -29.3 | -28.6 | 21.0 |
| O=S(=O)(Nc1cccc2ccccc12)c1cccnc1 + O[N+](=O)[O-] (nitric acid) → O=[N+]([O-])c1cncc(S(=O)(=O)Nc2cccc3ccccc23)c1 + O (water) | nitration of the aromatic ring with nitric acid | -27.1 | -25.2 | 18.4 |
| O=S(=O)(Nc1cccc2ccccc12)c1cccnc1 + O[N+](=O)[O-] (nitric acid) → O=[N+]([O-])c1ccc2c(NS(=O)(=O)c3cccnc3)cccc2c1 + O (water) | nitration of the aromatic ring with nitric acid | -29.6 | -28.0 | 20.5 |
| O=S(=O)(Nc1cccc2ccccc12)c1cccnc1 + ClCl (chlorine) → O=S(=O)(Nc1cccc2ccccc12)c1cccnc1Cl + Cl (hydrogen chloride) | chlorination of the aromatic ring | -27.7 | -26.7 | 19.5 |
| NC(O)CC(F)F + ClCl (chlorine) → NC(O)C(Cl)C(F)F + Cl (hydrogen chloride) | chlorination of a saturated carbon | -26.6 | -25.7 | 18.8 |
| NC(O)CC(F)F → NC(=O)CC(F)F + [H][H] (hydrogen) | loss of hydrogen from the alcohol | 2.6 | -6.4 | 4.7 |
| NC(O)CC(F)F → NC=CC(F)F + O (water) | loss of water | 11.8 | 0.4 | -0.3 |
| NC(O)CC(F)F + C (methane) → CC(F)F + CC(N)O | exchange of groups with methane | 2.1 | 0.1 | -0.1 |
| O=[N+]([O-])NCCCS + ClCl (chlorine) → O=[N+]([O-])NCC(Cl)CS + Cl (hydrogen chloride) | chlorination of a saturated carbon | -30.3 | -30.0 | 22.0 |
| O=[N+]([O-])NCCCS + C (methane) → CCN[N+](=O)[O-] + CCS | exchange of groups with methane | 3.2 | 0.6 | -0.4 |
| O=[N+]([O-])NCCCS + ClCl (chlorine) → O=[N+]([O-])NC(Cl)CCS + Cl (hydrogen chloride) | chlorination of a saturated carbon | -30.3 | -29.7 | 21.7 |
| O=[N+]([O-])NCCCS + C (methane) → CCCN[N+](=O)[O-] + CS (methanethiol) | exchange of groups with methane | 4.0 | 1.3 | -0.9 |
| C#CCCN(C)N=O + ClCl (chlorine) → C#CC(Cl)CN(C)N=O + Cl (hydrogen chloride) | chlorination of a saturated carbon | -26.7 | -25.5 | 18.7 |
| C#CCCN(C)N=O + [H][H] (hydrogen) → C=CCCN(C)N=O | hydrogenation of the C#C bond to C=C | -40.8 | -31.2 | 22.9 |
| C#CCCN(C)N=O + ClCl (chlorine) → C#CCC(Cl)N(C)N=O + Cl (hydrogen chloride) | chlorination of a saturated carbon | -30.1 | -29.4 | 21.6 |
| C#CCCN(C)N=O + C (methane) → C#CC (propyne) + CCN(C)N=O | exchange of groups with methane | 1.2 | 0.1 | -0.1 |